## Tautomers (calculated, gas phase, 298.15 K, ±0.3 kcal/mol)

{"tautomer_a": "CC(C=O)CCF", "tautomer_b": "CC(=CO)CCF", "delta_h_a_to_b_kcal_per_mol": 8.2, "delta_g_a_to_b_kcal_per_mol": 8.0}